A relaxed molecule, calculated positions (Å). Atoms in the order of the SMILES, hydrogens last

## Cc1ccc(C[C@@H](Cl)C(F)(F)F)cc1

| atom | x (Å) | y (Å) | z (Å) |
| --- | --- | --- | --- |
| C1 | -4.064 | -0.280 | 0.190 |
| C2 | -2.577 | -0.104 | 0.296 |
| C3 | -1.745 | -1.186 | 0.581 |
| C4 | -0.366 | -1.029 | 0.647 |
| C5 | 0.221 | 0.216 | 0.429 |
| C6 | 1.716 | 0.365 | 0.471 |
| C7 | 2.373 | -0.067 | -0.836 |
| Cl8 | 1.973 | 1.052 | -2.155 |
| C9 | 3.884 | -0.153 | -0.704 |
| F10 | 4.423 | 0.996 | -0.300 |
| F11 | 4.470 | -0.504 | -1.845 |
| F12 | 4.195 | -1.086 | 0.208 |
| C13 | -0.607 | 1.301 | 0.154 |
| C14 | -1.986 | 1.141 | 0.090 |
| H15 | -4.590 | 0.626 | 0.483 |
| H16 | -4.410 | -1.097 | 0.823 |
| H17 | -4.352 | -0.512 | -0.837 |
| H18 | -2.181 | -2.162 | 0.760 |
| H19 | 0.260 | -1.882 | 0.880 |
| H20 | 1.997 | 1.398 | 0.674 |
| H21 | 2.128 | -0.257 | 1.269 |
| H22 | 2.024 | -1.052 | -1.140 |
| H23 | -0.170 | 2.277 | -0.014 |
| H24 | -2.613 | 1.998 | -0.123 |